Reaction enthalpies from bond strengths (computed, gas phase, 298.15 K, bond dissociation enthalpies in kcal/mol, ±0.7 kcal/mol)

CS(=O)(=O)CC(=O)Nc1cccc(C(N)=O)c1 + C -> CNC(=O)CS(C)(=O)=O + NC(=O)c1ccccc1: ΔH 7.9 kcal/mol
  broken: N-C in CS(=O)(=O)CC(=O)Nc1cccc(C(N)=O)c1 113.9, C-H in C 104.7
  formed: N-C in CNC(=O)CS(C)(=O)=O 97.8, C-H in NC(=O)c1ccccc1 112.9